# Computed conformers (isolated molecules, atoms numbered as in the SMILES, hydrogens last, ±0.4 kJ/mol)

## O=[N+]([O-])N1C[C@H]1O

conformer: shape | relative energy (kJ/mol)
1: O1-N2-N4-C5 134°; C5-C6-O7-H11 151° | 0.0
2: O1-N2-N4-C5 48°; C5-C6-O7-H11 138° | 1.2
3: O1-N2-N4-C5 13°; C5-C6-O7-H11 11° | 14.2

11
O=[N+]([O-])N1C[C@H]1O conformer 1, 0.0 kJ/mol
O -0.6825 -0.9657 2.0316
N -1.1197 -0.7831 0.9138
O -1.9744 -1.4293 0.3454
N -0.6167 0.3675 0.2364
C -0.2144 0.1195 -1.1563
C 0.8057 0.2585 -0.1006
O 1.5384 1.4135 -0.0437
H -0.4115 -0.8664 -1.5502
H -0.4117 0.9565 -1.8076
H 1.2887 -0.6408 0.2631
H 1.7982 1.5698 0.8680

11
O=[N+]([O-])N1C[C@H]1O conformer 2, 1.2 kJ/mol
O 2.2755 -0.0765 -0.0182
N 1.3280 0.6471 0.1937
O 1.2378 1.5080 1.0497
N 0.2139 0.5577 -0.6808
C -0.2440 -0.8096 -0.9516
C -0.9933 0.0387 -0.0016
O -0.8865 -0.3282 1.3153
H 0.3393 -1.6016 -0.5041
H -0.5891 -0.9633 -1.9615
H -1.8971 0.5587 -0.2885
H -0.7845 0.4689 1.8476

11
O=[N+]([O-])N1C[C@H]1O conformer 3, 14.2 kJ/mol
O -1.0535 -1.4759 -0.7792
N -0.6348 -0.4504 -1.2948
O -0.3346 -0.2990 -2.4526
N -0.4635 0.7244 -0.4867
C -0.5423 0.4607 0.9671
C 0.7838 0.5868 0.3506
O 1.6064 -0.4916 0.1811
H -0.8536 -0.5328 1.2555
H -0.9820 1.2805 1.5140
H 1.3494 1.5033 0.3904
H 1.1246 -1.3060 0.3547

## O=[N+]([O-])N1C[C@H]1c1cccs1

1: O1-N2-N4-C5 -56°; C5-C6-C7-C8 70° | 0.0
2: O1-N2-N4-C5 -55°; C5-C6-C7-C8 -25° | 0.4
3: O1-N2-N4-C5 40°; C5-C6-C7-C8 178° | 0.9

17
O=[N+]([O-])N1C[C@H]1c1cccs1 conformer 1, 0.0 kJ/mol
O -2.5038 -2.8478 -0.9551
N -2.3198 -1.7524 -0.4671
O -3.1189 -1.0740 0.1422
N -1.0448 -1.1555 -0.7120
C 0.0885 -1.9819 -0.3069
C -0.3218 -0.7930 0.5054
C 0.4053 0.4905 0.4520
C 0.4591 1.3824 -0.5818
C 1.2924 2.4985 -0.2938
C 1.8516 2.4265 0.9486
S 1.3722 1.0061 1.7766
H 0.9394 -1.9066 -0.9667
H -0.1449 -2.9638 0.0786
H -0.8388 -1.0181 1.4295
H -0.0888 1.2409 -1.5003
H 1.4607 3.3180 -0.9744
H 2.5124 3.1302 1.4252

17
O=[N+]([O-])N1C[C@H]1c1cccs1 conformer 2, 0.4 kJ/mol
O 3.0382 0.8247 2.4334
N 1.8353 0.7124 2.3187
O 0.9839 1.1017 3.0898
N 1.3663 -0.0373 1.1950
C 1.8808 0.4450 -0.0845
C 0.4767 0.7402 0.3125
C -0.6703 0.0263 -0.2754
C -0.7425 -0.5884 -1.4952
C -2.0151 -1.1701 -1.7419
C -2.8796 -0.9808 -0.7021
S -2.1576 -0.1036 0.5758
H 2.0922 -0.3436 -0.7899
H 2.5951 1.2539 -0.0432
H 0.2903 1.7480 0.6619
H 0.0815 -0.6137 -2.1924
H -2.2755 -1.6995 -2.6448
H -3.8996 -1.3150 -0.6176

17
O=[N+]([O-])N1C[C@H]1c1cccs1 conformer 3, 0.9 kJ/mol
O 1.8360 0.2395 2.3243
N 1.2800 -0.6693 1.7387
O 1.7869 -1.4847 1.0014
N -0.1135 -0.8643 1.9881
C -0.8831 0.3677 2.1084
C -0.9963 -0.4342 0.8616
C -0.4334 0.0364 -0.4133
C -0.4567 -0.6453 -1.6013
C 0.1792 0.0606 -2.6537
C 0.6772 1.2646 -2.2427
S 0.3698 1.5487 -0.5866
H -0.3193 1.2890 2.0594
H -1.6609 0.3284 2.8555
H -1.8324 -1.1107 0.7534
H -0.9069 -1.6209 -1.7055
H 0.2676 -0.3060 -3.6640
H 1.2059 2.0005 -2.8238

## O=[N+]([O-])c1ccc([C@H]2C[N@]2CF)cc1

1: O1-N2-C4-C5 1°; C6-C7-C8-C9 126°; C9-N10-C11-F12 -35° | 0.0
2: O1-N2-C4-C5 0°; C6-C7-C8-C9 -54°; C9-N10-C11-F12 -156° | 11.8

## O=[N+]([O-])c1ccc([C@H]2C[N@@]2CF)cc1

1: O1-N2-C4-C5 2°; C6-C7-C8-C9 -148°; C9-N10-C11-F12 25° | 0.0
2: O1-N2-C4-C5 0°; C6-C7-C8-C9 42°; C9-N10-C11-F12 161° | 5.2

## O=[N+]([O-])c1ccc([C@H]2CN2[N+](=O)[O-])cc1

1: O1-N2-C4-C5 180°; C6-C7-C8-C9 127°; C9-N10-N11-O12 55° | 0.0
2: O1-N2-C4-C5 180°; C6-C7-C8-C9 59°; C9-N10-N11-O12 -133° | 3.5
3: O1-N2-C4-C5 179°; C6-C7-C8-C9 173°; C9-N10-N11-O12 -39° | 6.8

## O=[N+]([O-])c1ccc([C@H]2CN2c2ccncc2)cc1

1: O1-N2-C4-C5 1°; C6-C7-C8-C9 -54°; C9-N10-C11-C12 -129° | 0.0
2: O1-N2-C4-C5 0°; C6-C7-C8-C9 -23°; C9-N10-C11-C12 -47° | 8.6